**Conformers, computed (isolated molecules, atoms numbered as in the SMILES, hydrogens last, ±0.4 kJ/mol)**

**CC(C)[C@@H](N)C(=O)NCc1ccccc1**

{"conformer": "1", "shape": "C1-C2-C4-N5 67°; C2-C4-N5-H24 -160°; C2-C4-C6-O7 68°; C4-C6-N8-C9 170°; C6-N8-C9-C10 -85°", "delta_e_kj_per_mol": 0.0}
{"conformer": "2", "shape": "C1-C2-C4-N5 62°; C2-C4-N5-H24 42°; C2-C4-C6-O7 42°; C4-C6-N8-C9 -175°; C6-N8-C9-C10 90°", "delta_e_kj_per_mol": 0.9}
{"conformer": "3", "shape": "C1-C2-C4-N5 -58°; C2-C4-N5-H24 -43°; C2-C4-C6-O7 70°; C4-C6-N8-C9 178°; C6-N8-C9-C10 128°", "delta_e_kj_per_mol": 4.7}
{"conformer": "4", "shape": "C1-C2-C4-N5 61°; C2-C4-N5-H24 74°; C2-C4-C6-O7 -74°; C4-C6-N8-C9 -172°; C6-N8-C9-C10 86°", "delta_e_kj_per_mol": 6.6}
{"conformer": "5", "shape": "C1-C2-C4-N5 173°; C2-C4-N5-H24 -164°; C2-C4-C6-O7 -87°; C4-C6-N8-C9 -169°; C6-N8-C9-C10 86°", "delta_e_kj_per_mol": 8.5}

**O=C(O)C/C(Cc1cccs1)=N/O**

{"conformer": "1", "shape": "O1-C2-O3-H14 0°; O1-C2-C4-C5 4°; C2-C4-C5-C6 62°; C4-C5-C6-C7 29°; C5-C6-C7-C8 -101°", "delta_e_kj_per_mol": 0.0}
{"conformer": "2", "shape": "O1-C2-O3-H14 0°; O1-C2-C4-C5 -4°; C2-C4-C5-C6 67°; C4-C5-C6-C7 73°; C5-C6-C7-C8 -109°", "delta_e_kj_per_mol": 3.2}
{"conformer": "3", "shape": "O1-C2-O3-H14 0°; O1-C2-C4-C5 -2°; C2-C4-C5-C6 69°; C4-C5-C6-C7 79°; C5-C6-C7-C8 69°", "delta_e_kj_per_mol": 4.3}
{"conformer": "4", "shape": "O1-C2-O3-H14 0°; O1-C2-C4-C5 -75°; C2-C4-C5-C6 64°; C4-C5-C6-C7 73°; C5-C6-C7-C8 -99°", "delta_e_kj_per_mol": 6.0}
{"conformer": "5", "shape": "O1-C2-O3-H14 -1°; O1-C2-C4-C5 -162°; C2-C4-C5-C6 67°; C4-C5-C6-C7 79°; C5-C6-C7-C8 68°", "delta_e_kj_per_mol": 10.0}